**Reaction energies (computed, gas phase, 298.15 K, ±2 kJ/mol)**

| reaction | ΔH (kJ/mol) | Gibbs energy of reaction (kJ/mol) |
| --- | --- | --- |
| CCC(Br)N(C)C -> CC=CN(C)C + Br (hydrogen bromide) | 83.3 | 38.2 |
| CCC(Br)N(C)C + C (methane) -> CC (ethane) + CC(Br)N(C)C | 12.0 | 8.2 |
| CCC(Br)N(C)C + N (ammonia) -> CCC(N)N(C)C + Br (hydrogen bromide) | 41.7 | 45.0 |
| CCC(Br)N(C)C + ClCl (chlorine) -> CC(Cl)C(Br)N(C)C + Cl (hydrogen chloride) | -121.8 | -119.3 |
| CCC(Br)N(C)C + Cl (hydrogen chloride) -> CCC(Cl)N(C)C + Br (hydrogen bromide) | 13.0 | 13.4 |
| CCC(Br)N(C)C + ClCl (chlorine) -> CCC(Br)N(C)CCl + Cl (hydrogen chloride) | -121.1 | -118.2 |
| CCC(Br)S(C)(=O)=O + N (ammonia) -> CCC(N)S(C)(=O)=O + Br (hydrogen bromide) | -1.5 | 0.0 |
| CCC(Br)S(C)(=O)=O -> CC=CS(C)(=O)=O + Br (hydrogen bromide) | 60.9 | 15.0 |
| CCC(Br)S(C)(=O)=O + ClCl (chlorine) -> CCC(Br)S(=O)(=O)CCl + Cl (hydrogen chloride) | -96.0 | -92.7 |
| CCC(Br)S(C)(=O)=O + Cl (hydrogen chloride) -> CCC(Cl)S(C)(=O)=O + Br (hydrogen bromide) | 8.1 | 7.5 |
| CCC(Br)S(C)(=O)=O + ClCl (chlorine) -> CC(Cl)C(Br)S(C)(=O)=O + Cl (hydrogen chloride) | -114.9 | -111.2 |
| CCC(Br)S(C)(=O)=O + C (methane) -> CCC (propane) + CS(=O)(=O)CBr | 28.6 | 20.7 |
| CCC(Br)SC + OO (hydrogen peroxide) -> CCC(Br)S(C)=O + O (water) | -215.0 | -208.7 |
| CCC(Br)SC -> CC=CSC + Br (hydrogen bromide) | 67.3 | 19.3 |
| CCC(Br)SC + Cl (hydrogen chloride) -> CCC(Cl)SC + Br (hydrogen bromide) | 9.0 | 8.7 |
| CCC(Br)SC + ClCl (chlorine) -> CCC(Cl)(Br)SC + Cl (hydrogen chloride) | -109.1 | -104.9 |
| CCC(Br)SC + C (methane) -> CC (ethane) + CSC(C)Br | 11.8 | 8.4 |
| CCC(Br)SC + ClCl (chlorine) -> CSC(Br)C(C)Cl + Cl (hydrogen chloride) | -121.0 | -117.8 |
| CCC(Br)SC + N (ammonia) -> CCC(N)SC + Br (hydrogen bromide) | 16.2 | 19.1 |
| CCC(N)Br + ClCl (chlorine) -> NC(Br)CCCl + Cl (hydrogen chloride) | -119.5 | -116.5 |
| CCC(N)Br + N (ammonia) -> CCC(N)N + Br (hydrogen bromide) | 28.5 | 31.0 |
| CCC(N)Br + C (methane) -> CC (ethane) + CC(N)Br | 11.6 | 8.2 |
| CCC(N)Br + ClCl (chlorine) -> CCC(N)(Cl)Br + Cl (hydrogen chloride) | -112.4 | -108.9 |
| CCC(N)Br + Cl (hydrogen chloride) -> CCC(N)Cl + Br (hydrogen bromide) | 8.1 | 8.1 |
| CCC(S)Br + C (methane) -> CCC (propane) + SCBr | 24.9 | 17.7 |
| CCC(S)Br + Cl (hydrogen chloride) -> CCC(S)Cl + Br (hydrogen bromide) | 7.8 | 7.6 |
| CCC(S)Br + ClCl (chlorine) -> SC(Br)CCCl + Cl (hydrogen chloride) | -119.4 | -116.4 |
| CCC(S)Br + N (ammonia) -> CCC(N)S + Br (hydrogen bromide) | 7.0 | 9.0 |
| CCC(S)Br -> CC=CS + Br (hydrogen bromide) | 61.4 | 16.3 |
| CCC(S)Br + ClCl (chlorine) -> CCC(S)(Cl)Br + Cl (hydrogen chloride) | -104.8 | -101.1 |
| CCCCCBr + ClCl (chlorine) -> CCCC(Cl)CBr + Cl (hydrogen chloride) | -129.4 | -126.5 |
| CCCCCBr + N (ammonia) -> CCCCCN + Br (hydrogen bromide) | 25.8 | 27.7 |
| CCCCCBr + C (methane) -> CBr (bromomethane) + CCCCC (pentane) | 19.2 | 15.8 |
| CCCCCBr -> C=CCCC + Br (hydrogen bromide) | 71.3 | 27.4 |
| CCCCCBr + ClCl (chlorine) -> CCCCC(Cl)Br + Cl (hydrogen chloride) | -112.7 | -110.5 |
| CCCCCBr + C (methane) -> CC (ethane) + CCCCBr | 11.3 | 8.5 |
| CCCCCBr + Cl (hydrogen chloride) -> CCCCCCl + Br (hydrogen bromide) | 9.1 | 9.0 |
| CN(C)CCCBr + ClCl (chlorine) -> CN(C)CC(Cl)CBr + Cl (hydrogen chloride) | -121.8 | -119.0 |
| CN(C)CCCBr -> C=CCN(C)C + Br (hydrogen bromide) | 73.1 | 27.8 |
| CN(C)CCCBr + C (methane) -> CBr (bromomethane) + CCCN(C)C | 22.2 | 15.7 |
| CN(C)CCCBr + Cl (hydrogen chloride) -> CN(C)CCCCl + Br (hydrogen bromide) | 9.5 | 8.8 |
| CN(C)CCCBr + C (methane) -> CCBr (bromoethane) + CCN(C)C | 15.2 | 5.6 |
| CN(C)CCCBr + ClCl (chlorine) -> CN(CCl)CCCBr + Cl (hydrogen chloride) | -139.2 | -138.2 |
| CN(C)CCCBr + N (ammonia) -> CN(C)CCCN + Br (hydrogen bromide) | 23.6 | 28.1 |
| COC(=O)CCCBr + O (water) -> CO (methanol) + O=C(O)CCCBr | 20.7 | 15.2 |
| COC(=O)CCCBr + ClCl (chlorine) -> COC(=O)CCC(Cl)Br + Cl (hydrogen chloride) | -111.7 | -108.9 |
| COC(=O)CCCBr + Cl (hydrogen chloride) -> COC(=O)CCCCl + Br (hydrogen bromide) | 9.1 | 8.4 |
| COC(=O)CCCBr + ClCl (chlorine) -> COC(=O)CC(Cl)CBr + Cl (hydrogen chloride) | -120.4 | -118.5 |
| COC(=O)CCCBr -> C=CCC(=O)OC + Br (hydrogen bromide) | 78.4 | 31.4 |
| COC(=O)CCCBr + C (methane) -> CCBr (bromoethane) + CCC(=O)OC | 14.3 | 2.9 |
| COC(=O)CCCBr + N (ammonia) -> COC(=O)CCCN + Br (hydrogen bromide) | 24.0 | 27.3 |
| COC(=O)CCCBr + C (methane) -> CCCCBr + COC=O (methyl formate) | 43.7 | 33.4 |